Distorted molecules: calculated positions (Å) and forces (eV/Å, ±0.009); atoms in the order of the SMILES, hydrogens last

## N[C@@](O)(CC1CCC1)Oc1ccccc1

Energy above the relaxed shape: 10.533 eV

atom	x (Å)	y (Å)	z (Å)	Fx (eV/Å)	Fy (eV/Å)	Fz (eV/Å)
N1	2.204	1.650	0.668	5.122	-1.885	-5.992
C2	1.689	0.320	-0.119	3.482	1.802	11.919
O3	2.815	-0.258	-0.365	3.149	-4.382	-3.918
C4	0.876	-0.588	0.949	6.948	17.593	7.040
C5	-0.297	0.180	1.327	-2.114	2.073	2.080
C6	-1.130	-0.529	2.286	-5.767	-4.193	4.678
C7	-1.658	0.676	3.151	0.377	3.454	-13.138
C8	-0.348	1.367	2.429	2.476	-6.265	3.503
O9	1.063	0.797	-1.044	-5.121	2.297	-8.640
C10	0.373	-0.069	-1.877	-5.964	7.723	1.132
C11	-1.056	0.486	-2.315	5.171	2.218	3.175
C12	-1.716	-0.326	-3.063	-1.374	-4.015	-3.338
C13	-1.239	-1.763	-3.472	-5.209	6.659	-0.044
C14	-0.079	-2.043	-2.970	-0.344	-6.470	-1.666
C15	0.695	-1.243	-2.180	3.585	-4.117	-0.549
H16	1.519	2.015	1.133	-5.119	2.777	3.370
H17	2.440	2.404	-0.161	-0.839	-2.563	2.587
H18	3.668	-0.133	0.010	-0.094	1.121	0.990
H19	0.718	-1.294	0.515	-3.156	-15.246	-7.947
H20	1.709	-0.514	1.751	-1.831	-1.128	-0.896
H21	-1.003	0.549	0.571	0.651	-0.420	-0.558
H22	-2.186	-1.160	1.883	3.446	0.985	0.935
H23	-0.614	-1.114	3.278	-0.734	0.794	-3.458
H24	-1.634	0.621	4.076	-0.333	-0.367	8.385
H25	-2.565	1.341	2.575	1.983	-2.195	2.122
H26	-0.448	2.295	2.171	-0.471	5.336	-1.811
H27	0.591	1.250	3.123	-1.637	0.305	-1.163
H28	-1.402	1.557	-2.064	0.838	-1.951	-0.301
H29	-2.599	0.062	-3.509	-0.969	-0.130	-0.267
H30	-2.032	-2.190	-4.115	1.379	-0.736	0.578
H31	-0.020	-3.171	-3.186	1.819	1.516	0.747
H32	1.680	-1.548	-1.939	0.647	-0.589	0.447

## C[S@@](=O)[C@@H]1C=C1[Si](C)(C)C

Energy above the relaxed shape: 1.852 eV

atom	x (Å)	y (Å)	z (Å)	Fx (eV/Å)	Fy (eV/Å)	Fz (eV/Å)
C1	3.490	-0.873	0.505	1.798	-1.388	-1.137
S2	1.946	-1.387	1.258	1.655	-3.417	-3.399
O3	1.441	-0.181	1.773	-2.367	4.277	2.361
C4	1.034	-1.626	-0.424	0.173	-0.747	0.788
C5	1.213	-0.609	-1.468	0.708	0.298	-2.283
C6	0.097	-0.497	-0.795	0.545	0.648	0.671
Si7	-1.309	0.526	-0.143	-0.538	-0.585	1.122
C8	-2.538	0.585	-1.560	0.373	6.739	5.312
C9	-2.061	-0.500	1.338	0.692	-0.172	-4.186
C10	-0.703	2.255	0.454	-1.733	-3.691	2.824
H11	3.906	-1.734	-0.150	-0.509	1.213	1.255
H12	4.221	-0.574	1.282	-0.473	-0.495	-0.240
H13	3.416	-0.010	-0.165	-0.671	-0.085	0.174
H14	0.707	-2.680	-0.562	0.454	0.718	-0.081
H15	1.787	-0.231	-2.399	-0.906	-0.804	2.025
H16	-2.082	1.184	-2.264	0.777	1.129	-1.976
H17	-2.807	-0.272	-1.870	-2.164	-6.001	-2.271
H18	-3.383	1.234	-1.098	0.910	-1.288	-1.029
H19	-1.316	-0.599	2.021	2.104	-0.225	2.222
H20	-2.847	0.059	1.705	-1.926	0.631	0.883
H21	-2.288	-1.508	0.946	-0.414	0.555	0.286
H22	-0.295	2.765	-0.291	1.992	2.271	-3.043
H23	-1.505	2.813	0.889	-0.709	0.328	0.086
H24	-0.016	2.048	1.281	0.227	0.093	-0.363

## CN(C)/C=C/c1ccc(C#N)cc1

Energy above the relaxed shape: 10.337 eV

atom	x (Å)	y (Å)	z (Å)	Fx (eV/Å)	Fy (eV/Å)	Fz (eV/Å)
C1	-3.252	0.821	0.450	-3.729	3.616	-7.577
N2	-2.336	0.362	1.228	2.418	0.024	10.395
C3	-2.495	1.027	2.689	-2.550	3.445	-2.064
C4	-1.096	-0.052	1.010	2.642	0.688	-6.319
C5	-0.553	0.001	-0.331	-12.740	2.668	5.831
C6	0.601	-0.331	-0.707	5.412	-2.770	3.444
C7	1.550	-0.836	0.162	5.219	-5.667	2.560
C8	2.864	-1.413	-0.204	-8.347	6.756	-6.039
C9	3.345	-0.933	-1.490	7.098	-5.155	5.397
C10	4.727	-1.200	-1.954	-25.978	10.032	6.652
N11	5.632	-1.604	-2.148	25.205	-10.574	-5.698
C12	2.574	-0.368	-2.241	-10.337	7.540	-7.396
C13	0.996	0.029	-1.826	12.681	-3.858	-2.082
H14	-3.452	0.172	-0.406	0.230	-0.403	-0.130
H15	-4.258	0.981	0.819	0.222	0.023	0.903
H16	-2.980	1.833	-0.157	-0.322	-1.481	1.398
H17	-3.673	1.005	2.956	3.072	-0.533	-0.255
H18	-2.291	2.339	2.755	-0.429	-3.613	-0.976
H19	-1.756	0.704	3.378	0.126	-1.034	0.575
H20	-0.297	-0.175	1.692	-0.426	-0.314	1.686
H21	-1.251	0.417	-1.080	0.366	-0.376	0.364
H22	1.317	-1.292	1.169	-0.361	1.081	-1.046
H23	3.440	-1.722	0.447	5.324	-3.400	6.252
H24	2.812	0.101	-3.269	-0.077	-1.106	1.826
H25	0.684	0.413	-2.589	-4.716	4.411	-7.699

## C=C[C@@H]1O[C@@H]1CF

Energy above the relaxed shape: 0.320 eV

atom	x (Å)	y (Å)	z (Å)	Fx (eV/Å)	Fy (eV/Å)	Fz (eV/Å)
C1	0.511	2.022	0.195	-0.450	-0.571	-1.422
C2	0.867	0.896	0.797	-0.292	-0.707	-3.220
C3	1.052	-0.386	0.041	1.620	1.137	1.144
O4	0.664	-0.419	-1.326	0.544	0.447	-0.577
C5	-0.011	-1.212	-0.406	-2.052	-2.393	0.091
C6	-1.439	-0.892	-0.130	-0.982	-0.439	-1.409
F7	-2.297	-1.447	-1.173	1.249	0.476	1.319
H8	0.269	2.025	-0.899	0.302	0.094	1.236
H9	0.401	2.898	0.772	-0.077	0.949	0.295
H10	1.129	0.855	1.777	0.591	0.002	2.792
H11	2.000	-0.899	0.271	-0.382	0.250	-0.242
H12	0.161	-2.296	-0.466	0.101	0.376	-0.181
H13	-1.595	0.167	-0.183	-0.153	0.445	0.160
H14	-1.782	-1.310	0.811	-0.016	-0.066	0.017